Calculated conformers (isolated molecules, atoms numbered as in the SMILES, hydrogens last, from a machine-learned potential, ±0.1 kcal/mol)

Cc1ccnn1B(O)O[Si](C)(C)C:

conformer: shape | ΔE (kcal/mol)
- 1: N5-N6-B7-O8 0°; N6-B7-O8-H19 0°; N6-B7-O9-Si10 -179°; B7-O9-Si10-C11 179°; hydrogen bond O8-H···N5 2.14 Å | 0.00
- 2: N5-N6-B7-O8 0°; N6-B7-O8-H19 0°; N6-B7-O9-Si10 -179°; B7-O9-Si10-C11 121°; hydrogen bond O8-H···N5 2.14 Å | 0.86
- 3: N5-N6-B7-O8 178°; N6-B7-O8-H19 180°; N6-B7-O9-Si10 -5°; B7-O9-Si10-C11 -58° | 3.37

C=C[C@H](OC(=O)CC#N)P(C)C:

- 1: C1-C2-C3-O4 7°; C2-C3-O4-C5 131°; C3-O4-C5-O6 -3°; O4-C5-C7-C8 -36°; C2-C3-P10-C11 173° | 0.00
- 2: C1-C2-C3-O4 7°; C2-C3-O4-C5 130°; C3-O4-C5-O6 2°; O4-C5-C7-C8 20°; C2-C3-P10-C11 70° | 0.24
- 3: C1-C2-C3-O4 9°; C2-C3-O4-C5 94°; C3-O4-C5-O6 2°; O4-C5-C7-C8 -178°; C2-C3-P10-C11 177° | 1.58
- 4: C1-C2-C3-O4 15°; C2-C3-O4-C5 90°; C3-O4-C5-O6 5°; O4-C5-C7-C8 42°; C2-C3-P10-C11 -49° | 1.82
- 5: C1-C2-C3-O4 -140°; C2-C3-O4-C5 146°; C3-O4-C5-O6 -5°; O4-C5-C7-C8 -30°; C2-C3-P10-C11 37° | 1.95

CCN1CCC[C@]1(C(C)C)N(C)C1CCCCC1:

- 1: C1-C2-N3-C4 -83°; C6-C7-C8-C9 57°; C6-C7-N11-C12 69°; C7-N11-C13-C14 -146° | 0.00
- 2: C1-C2-N3-C4 65°; C6-C7-C8-C9 -64°; C6-C7-N11-C12 164°; C7-N11-C13-C14 -94° | 0.79
- 3: C1-C2-N3-C4 66°; C6-C7-C8-C9 -167°; C6-C7-N11-C12 72°; C7-N11-C13-C14 -135°; N11 on C13 equatorial | 1.78
- 4: C1-C2-N3-C4 66°; C6-C7-C8-C9 59°; C6-C7-N11-C12 -58°; C7-N11-C13-C14 -67° | 1.81
- 5: C1-C2-N3-C4 67°; C6-C7-C8-C9 -175°; C6-C7-N11-C12 -58°; C7-N11-C13-C14 -69° | 2.17

C=CC[C@H]1O[C@H]1N:

- 1: C1-C2-C3-C4 -116°; C2-C3-C4-O5 -156°; O5-C6-N7-H15 36° | 0.00
- 2: C1-C2-C3-C4 120°; C2-C3-C4-O5 74°; O5-C6-N7-H15 37° | 0.16
- 3: C1-C2-C3-C4 14°; C2-C3-C4-O5 -162°; O5-C6-N7-H15 44° | 0.62
- 4: C1-C2-C3-C4 117°; C2-C3-C4-O5 -170°; O5-C6-N7-H15 -82° | 0.76

CSc1c(S)cncc1CO[C@H]1Cc2cnnnc2CO1:

- 1: C1-S2-C3-C4 69°; C3-C4-S5-H25 19°; C8-C9-C10-O11 111°; C9-C10-O11-C12 -170°; C10-O11-C12-C13 177° | 0.00
- 2: C1-S2-C3-C4 78°; C3-C4-S5-H25 16°; C8-C9-C10-O11 -52°; C9-C10-O11-C12 -65°; C10-O11-C12-C13 176° | 0.35
- 3: C1-S2-C3-C4 -74°; C3-C4-S5-H25 -17°; C8-C9-C10-O11 2°; C9-C10-O11-C12 -177°; C10-O11-C12-C13 173° | 1.33
- 4: C1-S2-C3-C4 -84°; C3-C4-S5-H25 -11°; C8-C9-C10-O11 103°; C9-C10-O11-C12 -63°; C10-O11-C12-C13 179° | 1.56
- 5: C1-S2-C3-C4 -69°; C3-C4-S5-H25 -18°; C8-C9-C10-O11 -111°; C9-C10-O11-C12 -156°; C10-O11-C12-C13 174° | 1.87

COc1ccc(C[C@H](C)OC(=O)CO)cc1:

- 1: C1-O2-C3-C4 180°; C5-C6-C7-C8 102°; C6-C7-C8-C9 -70°; C7-C8-O10-C11 -82°; C8-O10-C11-O12 -1°; hydrogen bond O14-H···O12 2.07 Å | 0.00
- 2: C1-O2-C3-C4 0°; C5-C6-C7-C8 101°; C6-C7-C8-C9 -71°; C7-C8-O10-C11 -82°; C8-O10-C11-O12 -1°; hydrogen bond O14-H···O12 2.07 Å | 0.02
- 3: C1-O2-C3-C4 179°; C5-C6-C7-C8 -93°; C6-C7-C8-C9 -178°; C7-C8-O10-C11 -151°; C8-O10-C11-O12 -2°; hydrogen bond O14-H···O12 2.07 Å | 0.28
- 4: C1-O2-C3-C4 178°; C5-C6-C7-C8 -94°; C6-C7-C8-C9 175°; C7-C8-O10-C11 -104°; C8-O10-C11-O12 -7°; hydrogen bond O14-H···O12 2.07 Å | 0.28
- 5: C1-O2-C3-C4 0°; C5-C6-C7-C8 -94°; C6-C7-C8-C9 59°; C7-C8-O10-C11 -78°; C8-O10-C11-O12 -1°; hydrogen bond O14-H···O12 2.07 Å | 0.71